Tautomers, calculated (gas phase, 298.15 K, ±2 kJ/mol)

tautomer A,tautomer B,ΔH (A to B) (kJ/mol),ΔG (A to B) (kJ/mol)
Cc1nc(-c2ccccc2)cs1,C=C1NC(c2ccccc2)=CS1,96,97